## Conformers, computed (gas phase, atoms numbered as in the SMILES, hydrogens last, ±0.004 eV)

### C[C@]1(Cl)C[C@@H]2C[C@H]([C@H](/C=N/O)C(=O)n3cnnn3)CC[C@@]2(CO)O1

conformer,shape,ΔE (eV)
1,C6-C7-C8-C9 57°; C7-C8-C9-N10 -114°; C9-N10-O11-H36 178°; C7-C8-C12-O13 18°; C8-C12-N14-C15 -172°; C4 on C5 equatorial; C8 on C7 equatorial; C22 on C21 axial; O24 on C21 equatorial; hydrogen bond O23-H···O24 2.24 Å,0.000
2,C6-C7-C8-C9 -173°; C7-C8-C9-N10 -106°; C9-N10-O11-H36 179°; C7-C8-C12-O13 20°; C8-C12-N14-C15 -172°; C4 on C5 equatorial; C8 on C7 equatorial; C22 on C21 axial; O24 on C21 equatorial; hydrogen bond O23-H···O24 2.21 Å,0.016
3,C6-C7-C8-C9 173°; C7-C8-C9-N10 126°; C9-N10-O11-H36 180°; C7-C8-C12-O13 -111°; C8-C12-N14-C15 179°; C4 on C5 equatorial; C8 on C7 equatorial; C22 on C21 axial; O24 on C21 equatorial; hydrogen bond O23-H···O24 2.21 Å,0.035
4,C6-C7-C8-C9 -74°; C7-C8-C9-N10 -109°; C9-N10-O11-H36 178°; C7-C8-C12-O13 13°; C8-C12-N14-C15 -171°; C4 on C5 equatorial; C8 on C7 equatorial; C22 on C21 axial; O24 on C21 equatorial; hydrogen bond O23-H···O24 2.22 Å,0.047

### C[C@]1(Cl)C[C@@H]2C[C@H]([C@@H](/C=N/O)C(=O)n3cnnn3)CC[C@]2(CO)O1

conformer,shape,ΔE (eV)
1,C6-C7-C8-C9 62°; C7-C8-C9-N10 -119°; C9-N10-O11-H36 179°; C7-C8-C12-O13 -69°; C8-C12-N14-C15 -180°,0.000
2,C6-C7-C8-C9 167°; C7-C8-C9-N10 -106°; C9-N10-O11-H36 179°; C7-C8-C12-O13 -87°; C8-C12-N14-C15 -169°; C4 on C5 equatorial; C8 on C7 equatorial; C22 on C21 equatorial; O24 on C21 axial,0.001
3,C6-C7-C8-C9 67°; C7-C8-C9-N10 -116°; C9-N10-O11-H36 179°; C7-C8-C12-O13 -72°; C8-C12-N14-C15 -179°,0.024
4,C6-C7-C8-C9 -179°; C7-C8-C9-N10 -110°; C9-N10-O11-H36 179°; C7-C8-C12-O13 -81°; C8-C12-N14-C15 -177°,0.029
5,C6-C7-C8-C9 172°; C7-C8-C9-N10 -8°; C9-N10-O11-H36 -180°; C7-C8-C12-O13 -17°; C8-C12-N14-C15 175°,0.114

### C[C@]1(Cl)C[C@@H]2C[C@H]([C@@H](/C=N/O)C(=O)n3cnnn3)CC[C@@]2(CO)O1

conformer,shape,ΔE (eV)
1,C6-C7-C8-C9 60°; C7-C8-C9-N10 -117°; C9-N10-O11-H36 179°; C7-C8-C12-O13 -70°; C8-C12-N14-C15 180°; C4 on C5 equatorial; C8 on C7 equatorial; C22 on C21 axial; O24 on C21 equatorial; hydrogen bond O23-H···O24 2.20 Å,0.000
2,C6-C7-C8-C9 -179°; C7-C8-C9-N10 -105°; C9-N10-O11-H36 179°; C7-C8-C12-O13 -77°; C8-C12-N14-C15 -178°; C4 on C5 equatorial; C8 on C7 equatorial; C22 on C21 axial; O24 on C21 equatorial,0.082
3,C6-C7-C8-C9 -59°; C7-C8-C9-N10 -9°; C9-N10-O11-H36 -178°; C7-C8-C12-O13 -103°; C8-C12-N14-C15 -174°; C4 on C5 equatorial; C8 on C7 equatorial; C22 on C21 axial; O24 on C21 equatorial,0.096
4,C6-C7-C8-C9 54°; C7-C8-C9-N10 41°; C9-N10-O11-H36 180°; C7-C8-C12-O13 -22°; C8-C12-N14-C15 176°; C4 on C5 equatorial; C8 on C7 equatorial; C22 on C21 axial; O24 on C21 equatorial,0.113

### C[C@]1(Cl)CC[C@H](C(N)=O)[C@](NCCO)(C(=O)CO)C1

conformer,shape,ΔE (eV)
1,C5-C6-C7-N8 78°; C6-C7-N8-H28 8°; C6-C10-N11-C12 -180°; C10-N11-C12-C13 179°; N11-C12-C13-O14 179°; C1 on C2 equatorial; Cl3 on C2 axial; C7 on C6 axial; N11 on C10 axial; C15 on C10 equatorial; hydrogen bond O18-H···O16 2.01 Å,0.000
2,C5-C6-C7-N8 27°; C6-C7-N8-H28 -9°; C6-C10-N11-C12 65°; C10-N11-C12-C13 -133°; N11-C12-C13-O14 72°; hydrogen bond N11-H···O9 1.99 Å; hydrogen bond O14-H···O9 2.01 Å; hydrogen bond O18-H···N11 1.94 Å,0.031
3,C5-C6-C7-N8 42°; C6-C7-N8-H28 -13°; C6-C10-N11-C12 55°; C10-N11-C12-C13 158°; N11-C12-C13-O14 174°; hydrogen bond N11-H···O9 2.06 Å; hydrogen bond O18-H···N11 1.96 Å,0.122
4,C5-C6-C7-N8 53°; C6-C7-N8-H28 12°; C6-C10-N11-C12 76°; C10-N11-C12-C13 -59°; N11-C12-C13-O14 -48°; hydrogen bond N11-H···O9 2.11 Å; hydrogen bond O18-H···O16 2.00 Å,0.166
5,C5-C6-C7-N8 -173°; C6-C7-N8-H28 26°; C6-C10-N11-C12 86°; C10-N11-C12-C13 -75°; N11-C12-C13-O14 -59°; C1 on C2 axial; Cl3 on C2 equatorial; C7 on C6 equatorial; N11 on C10 equatorial; C15 on C10 axial; hydrogen bond N8-H···N11 2.01 Å; hydrogen bond O18-H···O16 1.98 Å,0.217

### C[C@]1(Cl)CC[C@H](C(N)=O)[C@@](NCCO)(C(=O)CO)C1

conformer,shape,ΔE (eV)
1,C5-C6-C7-N8 145°; C6-C7-N8-H28 0°; C6-C10-N11-C12 -159°; C10-N11-C12-C13 178°; N11-C12-C13-O14 -63°; C1 on C2 axial; Cl3 on C2 equatorial; C7 on C6 equatorial; N11 on C10 axial; C15 on C10 equatorial; hydrogen bond O18-H···O16 2.00 Å,0.000
2,C5-C6-C7-N8 -46°; C6-C7-N8-H28 -6°; C6-C10-N11-C12 -168°; C10-N11-C12-C13 -65°; N11-C12-C13-O14 -62°; C1 on C2 axial; Cl3 on C2 equatorial; C7 on C6 equatorial; N11 on C10 axial; C15 on C10 equatorial; hydrogen bond O14-H···O16 1.95 Å; hydrogen bond O18-H···O16 2.02 Å,0.043
3,C5-C6-C7-N8 27°; C6-C7-N8-H28 175°; C6-C10-N11-C12 56°; C10-N11-C12-C13 -178°; N11-C12-C13-O14 59°; hydrogen bond O14-H···N11 2.27 Å; hydrogen bond O18-H···O16 2.02 Å,0.095
4,C5-C6-C7-N8 -129°; C6-C7-N8-H28 -20°; C6-C10-N11-C12 178°; C10-N11-C12-C13 -175°; N11-C12-C13-O14 61°; C1 on C2 axial; Cl3 on C2 equatorial; C7 on C6 equatorial; N11 on C10 axial; C15 on C10 equatorial; hydrogen bond N8-H···O16 1.94 Å; hydrogen bond O18-H···O16 2.00 Å,0.101

### C[C@]1(Cl)CC[C@@H](C(N)=O)[C@](NCCO)(C(=O)CO)C1

conformer,shape,ΔE (eV)
1,C5-C6-C7-N8 -149°; C6-C7-N8-H28 -178°; C6-C10-N11-C12 -68°; C10-N11-C12-C13 137°; N11-C12-C13-O14 -52°; C1 on C2 equatorial; Cl3 on C2 axial; C7 on C6 equatorial; N11 on C10 axial; C15 on C10 equatorial; hydrogen bond N8-H···O16 2.06 Å; hydrogen bond O14-H···O9 1.87 Å; hydrogen bond O18-H···N11 1.87 Å,0.000
2,C5-C6-C7-N8 -152°; C6-C7-N8-H28 -6°; C6-C10-N11-C12 -62°; C10-N11-C12-C13 129°; N11-C12-C13-O14 -54°; C1 on C2 equatorial; Cl3 on C2 axial; C7 on C6 equatorial; N11 on C10 axial; C15 on C10 equatorial; hydrogen bond N8-H···O16 2.09 Å; hydrogen bond O14-H···O9 1.86 Å; hydrogen bond O18-H···O16 2.02 Å,0.032
3,C5-C6-C7-N8 -151°; C6-C7-N8-H28 -20°; C6-C10-N11-C12 -52°; C10-N11-C12-C13 -83°; N11-C12-C13-O14 67°; C1 on C2 equatorial; Cl3 on C2 axial; C7 on C6 equatorial; N11 on C10 axial; C15 on C10 equatorial; hydrogen bond N8-H···O16 1.99 Å; hydrogen bond O14-H···O18 2.23 Å; hydrogen bond O18-H···O16 2.13 Å,0.237
4,C5-C6-C7-N8 8°; C6-C7-N8-H28 179°; C6-C10-N11-C12 175°; C10-N11-C12-C13 172°; N11-C12-C13-O14 -57°; C1 on C2 equatorial; Cl3 on C2 axial; C7 on C6 equatorial; N11 on C10 axial; C15 on C10 equatorial; hydrogen bond O14-H···N11 2.27 Å; hydrogen bond O18-H···O9 2.14 Å,0.251
5,C5-C6-C7-N8 -71°; C6-C7-N8-H28 180°; C6-C10-N11-C12 154°; C10-N11-C12-C13 166°; N11-C12-C13-O14 -59°; C1 on C2 axial; Cl3 on C2 equatorial; C7 on C6 axial; N11 on C10 equatorial; C15 on C10 axial; hydrogen bond N11-H···O9 2.13 Å; hydrogen bond O14-H···N11 2.29 Å; hydrogen bond O18-H···O16 2.01 Å,0.344